Bond dissociation enthalpy by substituent, calculated (gas phase, 298.15 K, ±0.5 kcal/mol)

substituent	molecule	product	bond dissociation enthalpy (kcal/mol)
benzyl	c1ccc(CC2CCNC2)cc1	c1ccc(CC2CC[N]C2)cc1 + [H]	91.6
phenyl	c1ccc(C2CCNC2)cc1	c1ccc(C2CC[N]C2)cc1 + [H]	91.8
methylthio	CSC1CCNC1	CSC1CC[N]C1 + [H]	92.0
trifluoromethyl	FC(F)(F)C1CCNC1	FC(F)(F)C1CC[N]C1 + [H]	92.7
hydroxymethyl	OCC1CCNC1	OCC1CC[N]C1 + [H]	94.3

substituent	molecule	product	bond dissociation enthalpy (kcal/mol)
amino	NPCc1cccs1	N[P]Cc1cccs1 + [H]	76.6
chloro	ClPCc1cccs1	Cl[P]Cc1cccs1 + [H]	76.9
ethyl	CCPCc1cccs1	CC[P]Cc1cccs1 + [H]	80.7
nitro	O=[N+]([O-])PCc1cccs1	O=[N+]([O-])[P]Cc1cccs1 + [H]	81.0
H	PCc1cccs1	[PH]Cc1cccs1 + [H]	81.6

substituent	molecule	product	bond dissociation enthalpy (kcal/mol)
chloro	N#Cc1ccc(C(Cl)c2ccccc2)cc1	N#Cc1ccc([C](Cl)c2ccccc2)cc1 + [H]	80.9
fluoro	N#Cc1ccc(C(F)c2ccccc2)cc1	N#Cc1ccc([C](F)c2ccccc2)cc1 + [H]	81.3
H	N#Cc1ccc(Cc2ccccc2)cc1	N#Cc1ccc([CH]c2ccccc2)cc1 + [H]	82.7
cyanomethyl	N#CCC(c1ccccc1)c1ccc(C#N)cc1	N#CC[C](c1ccccc1)c1ccc(C#N)cc1 + [H]	84.2
difluoromethyl	N#Cc1ccc(C(c2ccccc2)C(F)F)cc1	N#Cc1ccc([C](c2ccccc2)C(F)F)cc1 + [H]	85.4